## Bond lengths and angles of NS(=O)(=O)[C@H]1CC[C@H](NS(=O)(=O)[C@@H]2CCC[C@@H](C(F)F)CC2)CC1 (computed, isolated molecules, atoms numbered as in the SMILES, hydrogens last)

bond: length (Å)
N1-S2: 1.647
S2=O3: 1.430
S2=O4: 1.430
S2-C5: 1.779
C5-C6: 1.528
C6-C7: 1.525
C7-C8: 1.523
C8-N9: 1.465
N9-S10: 1.636
S10=O11: 1.432
S10=O12: 1.433
S10-C13: 1.782
C13-C14: 1.530
C14-C15: 1.529
C15-C16: 1.528
C16-C17: 1.534
C17-C18: 1.508
C18-F19: 1.362
C18-F20: 1.366
C17-C21: 1.543
C21-C22: 1.526
C8-C23: 1.525
C23-C24: 1.526
C24-C5: 1.524
C22-C13: 1.547
N1-H25: 1.010
N1-H26: 1.010
C5-H27: 1.093
C6-H28: 1.093
C6-H29: 1.089
C7-H30: 1.095
C7-H31: 1.090
C8-H32: 1.093
N9-H33: 1.011
C13-H34: 1.094
C14-H35: 1.091
C14-H36: 1.090
C15-H37: 1.091
C15-H38: 1.090
C16-H39: 1.089
C16-H40: 1.093
C17-H41: 1.094
C18-H42: 1.090
C21-H43: 1.090
C21-H44: 1.089
C22-H45: 1.088
C22-H46: 1.091
C23-H47: 1.088
C23-H48: 1.095
C24-H49: 1.089
C24-H50: 1.092

angle: value (degrees)
N1-S2-O3: 107.8
N1-S2-O4: 107.4
N1-S2-C5: 103.0
O3-S2-O4: 121.3
O3-S2-C5: 108.1
O4-S2-C5: 107.7
S2-C5-C6: 108.6
S2-C5-C24: 111.8
C6-C5-C24: 111.3
C5-C6-C7: 110.3
C6-C7-C8: 111.5
C7-C8-N9: 108.9
C7-C8-C23: 111.0
N9-C8-C23: 112.8